Electron affinities of radicals (computed, isolated molecules, 298.15 K, ±2 kJ/mol)

radical: anion, electron affinity (kJ/mol)
CC(C[CH]C#N)C1CC1: CC(C[CH-]C#N)C1CC1, 139.2
CC(C[CH]C#N)N(C)C: CC(C[CH-]C#N)N(C)C, 136.0